## Tautomers (computed, gas phase, 298.15 K, machine-learned potential, ±2 kJ/mol)

tautomer A: tautomer B, ΔH (A to B) (kJ/mol), ΔG (A to B) (kJ/mol)
- C=C=CCNC(C)=O: C=C=CCN=C(C)O, 54.1, 56.0
- C=C=CCNC(C)=O: C=C=CCNC(=C)O, 102.9, 106.9
- C=C=CCOC(C)=O: C=C=CCOC(=C)O, 109.3, 111.3
- C=C=CC[N+](=O)[O-]: C=C=CC=[N+]([O-])O, 28.4, 29.5
- C=CC=C=CCNC(C)=O: C=CC=C=CCNC(=C)O, 102.8, 106.4
- C=CC=C=CCNC(C)=O: C=CC=C=CCN=C(C)O, 53.0, 55.3
- CC(=O)CC=C=CCC(C)(C)C: C=C(O)CC=C=CCC(C)(C)C, 46.8, 50.1
- CC(=O)CC=C=CCC(C)(C)C: CC(=O)C=CCC=CC(C)(C)C, -51.9, -49.9
- CC(=O)CC=C=CCC(C)(C)C: C=C(O)C=CCC=CC(C)(C)C, -7.8, -3.5
- CC(=O)CC=C=CCC(C)(C)C: CC(O)=CC=CC=CC(C)(C)C, -41.8, -39.7
- CC(=O)CC=C=CCOc1ccccc1: C=C(O)C=CC=CCOc1ccccc1, -27.2, -24.9
- CC(=O)CC=C=CCOc1ccccc1: CC(O)=CC=C=CCOc1ccccc1, 21.8, 23.5
- CC(=O)CC=C=CCOc1ccccc1: CC(=O)C=CC=CCOc1ccccc1, -69.3, -67.6
- CC(=O)CC=C=CCOc1ccccc1: C=C(O)CC=C=CCOc1ccccc1, 52.7, 52.9
- CC(=O)CC=C=CO: C=C(O)C=CC=CO, -45.6, -41.7
- CC(=O)CC=C=CO: CC(O)=CC=CC=O, -89.3, -87.1
- CC(=O)CC=C=CO: C=C(O)CC=C=CO, 48.8, 49.5
- CC(=O)CC=C=CO: C=C(O)CC=CC=O, -59.1, -57.5
- CC(=O)CCC=C=CC(F)F: C=C(O)CCC=C=CC(F)F, 57.9, 58.8
- CC(=O)CCC=C=CC(F)F: CC(O)=CCC=C=CC(F)F, 56.7, 54.9